**Isomers of C10H19N3S, computed (isolated molecules, 298.15 K, from a machine-learned potential, ±0.2 kcal/mol)**

isomer	ΔH relative to the lowest isomer listed (kcal/mol)
C1CC[C@]23NCC[C@@H]2NCN[C@@H]3SC1	5.7
C1CC[C@]23NCC[C@@H]2NCN[C@H]3SC1	15.5
C1CC[C@]23NCC[C@H]2NCN[C@@H]3SC1	0.0
C1CC[C@]23NCC[C@H]2NCN[C@H]3SC1	1.6